Bond lengths and angles (computed, isolated molecules, atoms numbered as in the SMILES, hydrogens last)

**O=C(CCC(=O)[C@H]1CO1)c1ccncc1**

{"bond": "O1=C2", "length_angstrom": 1.215}
{"bond": "C2-C3", "length_angstrom": 1.512}
{"bond": "C3-C4", "length_angstrom": 1.515}
{"bond": "C4-C5", "length_angstrom": 1.512}
{"bond": "C5=O6", "length_angstrom": 1.212}
{"bond": "C5-C7", "length_angstrom": 1.494}
{"bond": "C7-C8", "length_angstrom": 1.468}
{"bond": "C8-O9", "length_angstrom": 1.425}
{"bond": "C2-C10", "length_angstrom": 1.497}
{"bond": "C10:C11", "length_angstrom": 1.391}
{"bond": "C11:C12", "length_angstrom": 1.391}
{"bond": "C12:N13", "length_angstrom": 1.333}
{"bond": "N13:C14", "length_angstrom": 1.338}
{"bond": "C14:C15", "length_angstrom": 1.387}
{"bond": "O9-C7", "length_angstrom": 1.427}
{"bond": "C15:C10", "length_angstrom": 1.392}

{"angle": "O1-C2-C3", "value_degrees": 121.2}
{"angle": "O1-C2-C10", "value_degrees": 120.2}
{"angle": "C3-C2-C10", "value_degrees": 118.6}
{"angle": "C2-C3-C4", "value_degrees": 111.0}
{"angle": "C3-C4-C5", "value_degrees": 111.0}
{"angle": "C4-C5-O6", "value_degrees": 122.3}
{"angle": "C4-C5-C7", "value_degrees": 118.0}
{"angle": "O6-C5-C7", "value_degrees": 119.7}
{"angle": "C5-C7-C8", "value_degrees": 118.8}
{"angle": "C5-C7-O9", "value_degrees": 117.1}
{"angle": "C8-C7-O9", "value_degrees": 58.9}
{"angle": "C7-C8-O9", "value_degrees": 59.1}
{"angle": "C8-O9-C7", "value_degrees": 62.0}
{"angle": "C2-C10-C11", "value_degrees": 122.8}

**c1cnc([C@H]2CO2)c(C2CCC2)c1**

{"bond": "C1:C2", "length_angstrom": 1.386}
{"bond": "C2:N3", "length_angstrom": 1.336}
{"bond": "N3:C4", "length_angstrom": 1.335}
{"bond": "C4-C5", "length_angstrom": 1.493}
{"bond": "C5-C6", "length_angstrom": 1.456}
{"bond": "C6-O7", "length_angstrom": 1.435}
{"bond": "C4:C8", "length_angstrom": 1.403}
{"bond": "C8-C9", "length_angstrom": 1.498}
{"bond": "C9-C10", "length_angstrom": 1.552}
{"bond": "C10-C11", "length_angstrom": 1.543}
{"bond": "C11-C12", "length_angstrom": 1.543}
{"bond": "C8:C13", "length_angstrom": 1.390}
{"bond": "C13:C1", "length_angstrom": 1.389}
{"bond": "O7-C5", "length_angstrom": 1.433}
{"bond": "C12-C9", "length_angstrom": 1.545}

{"angle": "C2-C1-C13", "value_degrees": 118.5}
{"angle": "C1-C2-N3", "value_degrees": 123.1}
{"angle": "C2-N3-C4", "value_degrees": 117.8}
{"angle": "N3-C4-C5", "value_degrees": 115.6}
{"angle": "N3-C4-C8", "value_degrees": 123.9}
{"angle": "C5-C4-C8", "value_degrees": 120.5}
{"angle": "C4-C5-C6", "value_degrees": 120.3}
{"angle": "C4-C5-O7", "value_degrees": 116.3}
{"angle": "C6-C5-O7", "value_degrees": 59.6}
{"angle": "C5-C6-O7", "value_degrees": 59.4}
{"angle": "C6-O7-C5", "value_degrees": 61.0}
{"angle": "C4-C8-C9", "value_degrees": 121.5}
{"angle": "C4-C8-C13", "value_degrees": 116.9}
{"angle": "C9-C8-C13", "value_degrees": 121.5}